**Geometry (computed, gas phase, Å, at the energy minimum)**

**N#CCCOCC#N, C5H6N2O**

Rotational constants (GHz): 6.944, 0.905, 0.828

14
N#CCCOCC#N C5H6N2O
N 1.770 -2.352 1.866
C 1.610 -1.792 0.867
C 1.385 -1.103 -0.403
C 0.038 -0.409 -0.440
O 0.071 0.625 0.526
C -1.162 1.274 0.674
C -1.561 1.990 -0.555
N -1.856 2.519 -1.539
H 1.441 -1.833 -1.210
H 2.176 -0.371 -0.555
H -0.767 -1.114 -0.210
H -0.132 0.006 -1.437
H -1.958 0.569 0.933
H -1.053 1.991 1.483

**CP(C)[C@H](C=O)/C=C\c1ccco1, C10H13O2P**

Rotational constants (GHz): 1.246, 0.436, 0.389

26
CP(C)[C@H](C=O)/C=C\c1ccco1 C10H13O2P
C 0.532 -3.101 0.288
P 0.018 -2.006 -1.092
C -1.527 -1.324 -0.382
C 1.192 -0.547 -0.813
C 2.491 -1.026 -1.401
O 3.438 -1.407 -0.754
C 1.319 -0.119 0.603
C 0.663 0.876 1.224
C -0.302 1.811 0.695
C -1.007 2.796 1.325
C -1.821 3.420 0.332
C -1.552 2.775 -0.828
O -0.631 1.793 -0.631
H 0.404 -2.629 1.262
H 1.576 -3.388 0.163
H -0.075 -4.005 0.249
H -1.940 -0.567 -1.045
H -1.369 -0.892 0.607
H -2.244 -2.141 -0.305
H 0.789 0.232 -1.459
H 2.514 -1.056 -2.504
H 2.024 -0.692 1.191
H 0.872 1.036 2.275
H -0.945 3.038 2.371
H -2.508 4.236 0.462
H -1.908 2.887 -1.836

**CSc1c(F)nnc(C(C)=O)c1Br, C7H6BrFN2OS**

Rotational constants (GHz): 0.741, 0.460, 0.292

19
CSc1c(F)nnc(C(C)=O)c1Br C7H6BrFN2OS
C -1.558 -2.461 2.703
S -1.896 -1.938 1.007
C -0.698 -0.718 0.657
C -0.013 0.081 1.591
F -0.272 -0.074 2.884
N 0.861 1.012 1.325
N 1.156 1.276 0.055
C 0.565 0.591 -0.918
C 1.058 0.958 -2.300
C 1.404 2.400 -2.525
O 1.180 0.104 -3.147
C -0.386 -0.409 -0.663
Br -1.308 -1.280 -2.040
H -0.507 -2.697 2.833
H -2.143 -3.372 2.808
H -1.881 -1.730 3.432
H 1.756 2.523 -3.544
H 2.159 2.715 -1.809
H 0.524 3.019 -2.351

**Cc1ccc(C[C@H](O)c2ccncc2)cc1, C14H15NO**

Rotational constants (GHz): 1.983, 0.210, 0.199

31
Cc1ccc(C[C@H](O)c2ccncc2)cc1 C14H15NO
C 0.612 1.071 -5.131
C 0.397 0.600 -3.720
C -0.849 0.726 -3.104
C -1.058 0.266 -1.811
C -0.027 -0.340 -1.090
C -0.239 -0.783 0.329
C -0.088 0.386 1.315
O 1.197 0.968 1.222
C -0.292 -0.095 2.724
C -1.576 -0.292 3.221
C -1.735 -0.798 4.504
N -0.716 -1.112 5.309
C 0.511 -0.911 4.824
C 0.777 -0.411 3.554
C 1.218 -0.466 -1.705
C 1.426 -0.001 -3.000
H -0.054 1.897 -5.374
H 0.415 0.267 -5.841
H 1.638 1.401 -5.281
H -1.664 1.191 -3.644
H -2.034 0.375 -1.355
H -1.234 -1.212 0.450
H 0.490 -1.547 0.604
H -0.857 1.134 1.086
H 1.360 1.163 0.294
H -2.446 -0.051 2.624
H -2.726 -0.957 4.909
H 1.329 -1.164 5.487
H 1.792 -0.259 3.221
H 2.030 -0.938 -1.166
H 2.402 -0.110 -3.455

**C=C[C@H](O)C(=O)OCC(C)C, C8H14O3**

Rotational constants (GHz): 1.963, 0.606, 0.523

25
C=C[C@H](O)C(=O)OCC(C)C C8H14O3
C 2.774 -2.100 -1.137
C 1.881 -1.936 -0.166
C 0.498 -2.536 -0.205
O 0.302 -3.371 -1.310
C -0.533 -1.419 -0.233
O -1.285 -1.253 -1.163
O -0.490 -0.672 0.866
C -1.382 0.464 0.889
C -0.794 1.653 0.153
C 0.532 2.081 0.766
C -1.807 2.791 0.176
H 3.755 -1.654 -1.065
H 2.537 -2.693 -2.008
H 2.112 -1.354 0.718
H 0.336 -3.102 0.718
H -0.382 -2.949 -1.847
H -1.508 0.688 1.947
H -2.336 0.168 0.458
H -0.630 1.351 -0.883
H 1.260 1.272 0.748
H 0.951 2.926 0.220
H 0.391 2.390 1.804
H -2.742 2.503 -0.302
H -1.414 3.662 -0.347
H -2.027 3.091 1.202

**C=CC[C@H](CN)C(=C)C, C8H15N**

Rotational constants (GHz): 2.241, 1.080, 0.898

24
C=CC[C@H](CN)C(=C)C C8H15N
C 1.045 -2.998 0.035
C 1.419 -1.755 -0.263
C 1.241 -0.574 0.638
C 0.504 0.587 -0.044
C 0.377 1.768 0.932
N -0.189 2.991 0.384
C -0.840 0.177 -0.589
C -1.171 0.423 -1.860
C -1.799 -0.493 0.352
H 1.195 -3.814 -0.657
H 0.579 -3.231 0.984
H 1.878 -1.559 -1.227
H 0.711 -0.878 1.543
H 2.221 -0.206 0.955
H 1.114 0.926 -0.889
H -0.231 1.464 1.787
H 1.368 2.000 1.326
H 0.408 3.347 -0.353
H -1.080 2.791 -0.053
H -0.473 0.896 -2.538
H -2.140 0.148 -2.254
H -1.409 -1.459 0.677
H -2.759 -0.660 -0.132
H -1.967 0.108 1.246